Acidities of CC1CNC(=O)C1, computed (gas phase, 298.15 K, machine-learned potential, ±0.4 kcal/mol):

ion formed: atom, deprotonation enthalpy (kcal/mol)
CC1C[N-]C(=O)C1: N, 362.5
CC1[CH-]C(=O)NC1: C, 375.1